**Computed geometry (isolated molecules, Å, at the energy minimum)**

15
C6H6ClNS
C -0.071 -1.115 0.905
C -1.979 1.870 -0.305
N 1.963 -0.409 -0.845
H -0.873 -1.375 1.581
H -1.306 2.340 -1.015
C -0.368 -0.358 -0.226
C 2.216 -1.135 0.248
C 1.235 -1.517 1.148
H 3.250 -1.417 0.395
H 1.487 -2.106 2.018
C 0.714 -0.050 -1.068
S -2.041 0.083 -0.561
H -1.683 2.098 0.715
Cl 0.449 0.862 -2.514
H -2.992 2.229 -0.476

Structure: CSc1cccnc1Cl

20
C6H9BrN2O2
H 0.032 0.107 -1.467
H 1.274 -1.118 0.860
N -1.854 -0.280 1.032
Br -3.298 0.415 1.923
C -0.504 -0.076 1.538
C 0.329 -0.772 0.450
C 1.528 1.124 -0.500
H -0.434 -2.800 0.581
H 1.244 3.020 -1.405
N 0.617 0.124 -0.651
H -0.368 -0.552 2.513
H -0.464 -2.169 -1.063
C -2.000 -1.411 0.264
O -3.038 -1.904 -0.102
H 1.201 1.690 -2.576
C -0.586 -1.901 -0.016
O 2.169 1.249 0.528
H 2.740 2.214 -1.857
H -0.266 0.980 1.618
C 1.681 2.060 -1.672

Structure: CC(=O)N[C@@H]1CC(=O)N(Br)C1

20
C6H13N
C -1.793 2.116 -1.271
H 0.349 1.847 -1.351
H -0.377 -1.814 1.047
C -0.328 0.850 0.377
H 1.181 0.023 1.640
N -1.122 1.257 1.288
C 1.615 -2.492 0.579
H -1.868 2.417 -2.315
C -0.542 1.288 -1.047
H -1.782 3.006 -0.647
C 0.827 -0.090 0.613
H 1.999 -2.416 1.597
H 2.431 -2.247 -0.102
H 1.657 0.171 -0.049
C 0.439 -1.550 0.372
H 1.331 -3.528 0.404
H -0.549 0.396 -1.680
H -2.683 1.549 -1.006
H 0.052 -1.662 -0.643
H -0.836 0.882 2.193

Structure: CCCC(=N)CC

37
C15H21P
C 0.116 -1.048 0.015
H 2.177 -0.698 0.734
H -0.782 -1.475 0.468
C -0.020 -3.735 -2.681
H -1.210 -3.195 -0.979
H -0.945 0.364 -1.218
C 1.110 -3.445 -3.436
H 1.048 3.083 -1.170
H -1.458 0.654 3.317
H 0.722 4.601 -0.346
H 2.804 -2.144 -3.651
H 2.250 -0.780 -1.686
H 0.700 0.838 -0.842
C 1.055 -1.535 2.287
C -0.723 1.268 0.728
C -0.202 0.394 -0.416
H -2.146 3.505 2.218
H 1.876 -1.542 2.990
H 0.101 -1.916 2.627
H 0.024 1.315 1.527
H -2.792 0.540 0.561
C 1.607 -1.607 -1.958
C -0.331 -2.963 -1.566
C 1.923 -2.377 -3.070
C -2.227 0.482 2.575
H 1.380 3.233 0.571
H -0.387 3.644 2.402
C 1.209 -1.079 1.046
C -1.230 3.844 1.738
H -1.306 4.918 1.576
C -2.002 0.725 1.284
P -1.031 3.003 0.118
H -0.658 -4.563 -2.956
C 0.700 3.517 -0.235
C 0.475 -1.890 -1.190
H -3.180 0.107 2.920
H 1.355 -4.044 -4.302

Structure: C=C[C@@H](C[C@H](C=C)P(C)C)c1ccccc1